Proton affinities (calculated, gas phase, 298.15 K, ±2 kJ/mol)

COS(=O)(=O)c1cccc(S)c1:

ion formed: atom; proton affinity (kJ/mol)
- COS(=O)(=[OH+])c1cccc(S)c1: O; 809
- COS(=O)(=O)c1cccc([SH2+])c1: S; 761
- C[OH+]S(=O)(=O)c1cccc(S)c1: O; 760

COc1cccc(S(=O)(=O)OC)c1:

- COc1cccc(S(=O)(=[OH+])OC)c1: O; 818
- COc1cccc(S(=O)(=O)[OH+]C)c1: O; 769
- COS(=O)(=O)c1cccc([OH+]C)c1: O; 753